Bond dissociation enthalpies (calculated, gas phase, 298.15 K, ±2 kJ/mol)

**N#Cc1cnccc1Cc1ccccc1**

bond	radicals formed	bond dissociation enthalpy (kJ/mol)
C-H	N#Cc1cnccc1[CH]c1ccccc1 + [H]	349
C-C	[CH2]c1ccncc1C#N + [c]1ccccc1	383
C-C	N#Cc1[c]ccnc1 + [CH2]c1ccccc1	393
C-H	N#Cc1cn[c]cc1Cc1ccccc1 + [H]	451
C-H	N#Cc1[c]nccc1Cc1ccccc1 + [H]	454
C-H	N#Cc1cnccc1Cc1[c]cccc1 + [H]	470
C-H	N#Cc1cnccc1Cc1c[c]ccc1 + [H]	472
C-H	N#Cc1cnccc1Cc1cc[c]cc1 + [H]	473
C-H	N#Cc1cnc[c]c1Cc1ccccc1 + [H]	475
C-C	[C]#N + [c]1cnccc1Cc1ccccc1	561

**N#Cc1cnccc1Cl**

bond	radicals formed	bond dissociation enthalpy (kJ/mol)
C-Cl	N#Cc1[c]ccnc1 + [Cl]	402
C-H	N#Cc1cn[c]cc1Cl + [H]	454
C-H	N#Cc1[c]nccc1Cl + [H]	456
C-H	N#Cc1cnc[c]c1Cl + [H]	483
C-C	[C]#N + Clc1[c]cncc1	555

**N#Cc1cnccc1N**

bond	radicals formed	bond dissociation enthalpy (kJ/mol)
N-H	N#Cc1cnccc1[NH] + [H]	413
C-H	N#Cc1cn[c]cc1N + [H]	452
C-H	N#Cc1[c]nccc1N + [H]	453
C-N	N#Cc1[c]ccnc1 + [NH2]	464
C-H	N#Cc1cnc[c]c1N + [H]	479
C-C	[C]#N + Nc1[c]cncc1	571

**N#Cc1cnccc1O**

bond	radicals formed	bond dissociation enthalpy (kJ/mol)
O-H	N#Cc1cnccc1[O] + [H]	409
C-H	N#Cc1[c]nccc1O + [H]	453
C-H	N#Cc1cn[c]cc1O + [H]	454
C-O	N#Cc1[c]ccnc1 + [OH]	486
C-H	N#Cc1cnc[c]c1O + [H]	486
C-C	[C]#N + Oc1[c]cncc1	565